**Proton affinities, calculated (isolated molecules, 298.15 K, from a machine-learned potential, ±2 kJ/mol)**

O=C(O)CC1CCC1:

ion formed	atom	proton affinity (kJ/mol)
OC(=[OH+])CC1CCC1	O	818.9

c1ccc2c(c1)OCS2:

ion formed	atom	proton affinity (kJ/mol)
c1ccc2c(c1)OC[SH+]2	S	810.6
c1ccc2c(c1)[OH+]CS2	O	758.6